# Isomers of C6H9NS, computed (isolated molecules, 298.15 K, ±0.18 kcal/mol)

isomer: relative enthalpy (kcal/mol)
- N#C[C@@H]1CC[C@@H](S)C1: 0.0
- N#C[C@@H]1CC[C@H](S)C1: 0.7